Calculated tautomeric equilibria (isolated molecules, 298.15 K, ±2 kJ/mol)

| tautomer A | tautomer B | ΔH (A to B) (kJ/mol) | ΔG (A to B) (kJ/mol) |
| --- | --- | --- | --- |
| COc1cccc2ccc(C(=N)O)cc12 | COc1cccc2ccc(C(N)=O)cc12 | -49 | -50 |
| O=C(Cc1ccccc1)OC=CO | O=CCOC(=O)Cc1ccccc1 | -27 | -27 |
| O=CCOC(O)=Cc1ccccc1 | O=CCOC(=O)Cc1ccccc1 | -94 | -95 |
| OC=COC(O)=Cc1ccccc1 | O=CCOC(=O)Cc1ccccc1 | -118 | -119 |
| C=CCOCN=C(C)O | C=CCOCNC(C)=O | -52 | -54 |
| C=CCOCNC(=C)O | C=CCOCNC(C)=O | -106 | -109 |
| COCC(C)C=[N+]([O-])O | COCC(C)C[N+](=O)[O-] | -51 | -51 |
| OC(=NC(F)C(F)(F)F)c1ccccc1 | O=C(NC(F)C(F)(F)F)c1ccccc1 | -49 | -50 |
| CN(CN)C(O)=CCc1ccccc1 | CN(CN)C(=O)CCc1ccccc1 | -99 | -102 |
| C=C(C)C1=NC(=O)N=C(O)C1 | C=C(C)c1cc(=O)[nH]c(=O)[nH]1 | -118 | -117 |
| C=C(C)c1cc(O)nc(O)n1 | C=C(C)c1cc(=O)[nH]c(=O)[nH]1 | -44 | -46 |
| C=C(C)c1cc(O)nc(=O)[nH]1 | C=C(C)c1cc(=O)[nH]c(=O)[nH]1 | -46 | -47 |
| C=C(C)C1=NC(O)=NC(=O)C1 | C=C(C)c1cc(=O)[nH]c(=O)[nH]1 | -117 | -116 |
| CC(C)(C)C(=N)C(O)OCC1CC1 | CC(C)(C)C(N)C(=O)OCC1CC1 | -87 | -87 |
| CC(C)(C)C(N)=C(O)OCC1CC1 | CC(C)(C)C(N)C(=O)OCC1CC1 | -114 | -114 |